## Conformers (computed, isolated molecules, atoms numbered as in the SMILES, hydrogens last, ±0.1 kcal/mol)

### C=Cc1cccc(/C=C\c2cccs2)c1

{"conformer": "1", "shape": "C1-C2-C3-C4 11°; C6-C7-C8-C9 114°; C8-C9-C10-C11 177°", "relative_energy_kcal_per_mol": 0.00}
{"conformer": "2", "shape": "C1-C2-C3-C4 -164°; C6-C7-C8-C9 141°; C8-C9-C10-C11 -30°", "relative_energy_kcal_per_mol": 0.07}
{"conformer": "3", "shape": "C1-C2-C3-C4 -5°; C6-C7-C8-C9 -136°; C8-C9-C10-C11 28°", "relative_energy_kcal_per_mol": 0.34}
{"conformer": "4", "shape": "C1-C2-C3-C4 -7°; C6-C7-C8-C9 48°; C8-C9-C10-C11 25°", "relative_energy_kcal_per_mol": 0.56}

### C=Cc1cccc(CC#N)c1

{"conformer": "1", "shape": "C1-C2-C3-C4 -169°; C6-C7-C8-C9 82°", "relative_energy_kcal_per_mol": 0.00}
{"conformer": "2", "shape": "C1-C2-C3-C4 0°; C6-C7-C8-C9 90°", "relative_energy_kcal_per_mol": 0.03}

### C=Cc1cccc(N)c1

{"conformer": "1", "shape": "C1-C2-C3-C4 -177°; C6-C7-N8-H16 -157°", "relative_energy_kcal_per_mol": 0.00}
{"conformer": "2", "shape": "C1-C2-C3-C4 15°; C6-C7-N8-H16 27°", "relative_energy_kcal_per_mol": 0.09}

18
C=Cc1cccc(N)c1 conformer 1, 0.00 kcal/mol
C -2.765 -1.291 -0.391
C -2.177 -0.109 -0.599
C -0.787 0.250 -0.285
C -0.365 1.559 -0.526
C 0.941 1.936 -0.236
C 1.837 1.022 0.294
C 1.431 -0.294 0.537
N 2.314 -1.204 1.125
C 0.122 -0.667 0.247
H -2.243 -2.128 0.051
H -3.799 -1.445 -0.659
H -2.765 0.688 -1.040
H -1.061 2.276 -0.940
H 1.264 2.950 -0.426
H 2.852 1.319 0.523
H 2.101 -2.169 0.934
H 3.285 -1.005 0.951
H -0.185 -1.687 0.441

18
C=Cc1cccc(N)c1 conformer 2, 0.09 kcal/mol
C -3.121 -0.614 0.631
C -2.088 0.233 0.660
C -0.741 -0.026 0.132
C -0.463 -1.090 -0.732
C 0.834 -1.289 -1.181
C 1.867 -0.444 -0.789
C 1.602 0.628 0.063
N 2.636 1.453 0.515
C 0.295 0.827 0.510
H -3.041 -1.603 0.203
H -4.075 -0.333 1.052
H -2.224 1.201 1.129
H -1.254 -1.747 -1.062
H 1.049 -2.108 -1.853
H 2.875 -0.613 -1.143
H 3.428 1.497 -0.105
H 2.338 2.373 0.791
H 0.083 1.655 1.177

### C=Cc1cccc(Oc2ccccc2)c1

{"conformer": "1", "shape": "C1-C2-C3-C4 174°; C6-C7-O8-C9 -148°; C7-O8-C9-C10 46°", "relative_energy_kcal_per_mol": 0.00}
{"conformer": "2", "shape": "C1-C2-C3-C4 175°; C6-C7-O8-C9 -49°; C7-O8-C9-C10 151°", "relative_energy_kcal_per_mol": 0.15}
{"conformer": "3", "shape": "C1-C2-C3-C4 -6°; C6-C7-O8-C9 -138°; C7-O8-C9-C10 -149°", "relative_energy_kcal_per_mol": 0.24}
{"conformer": "4", "shape": "C1-C2-C3-C4 -5°; C6-C7-O8-C9 43°; C7-O8-C9-C10 37°", "relative_energy_kcal_per_mol": 0.28}
{"conformer": "5", "shape": "C1-C2-C3-C4 -179°; C6-C7-O8-C9 101°; C7-O8-C9-C10 -7°", "relative_energy_kcal_per_mol": 0.34}

### CC#C/C=C/c1cccc(C(=O)OC)c1

{"conformer": "1", "shape": "C4-C5-C6-C7 -177°; C9-C10-C11-O12 -179°; C10-C11-O13-C14 179°", "relative_energy_kcal_per_mol": 0.00}
{"conformer": "2", "shape": "C4-C5-C6-C7 173°; C9-C10-C11-O12 -1°; C10-C11-O13-C14 179°", "relative_energy_kcal_per_mol": 0.04}
{"conformer": "3", "shape": "C4-C5-C6-C7 3°; C9-C10-C11-O12 179°; C10-C11-O13-C14 -180°", "relative_energy_kcal_per_mol": 0.07}
{"conformer": "4", "shape": "C4-C5-C6-C7 3°; C9-C10-C11-O12 179°; C10-C11-O13-C14 180°", "relative_energy_kcal_per_mol": 0.07}
{"conformer": "5", "shape": "C4-C5-C6-C7 -7°; C9-C10-C11-O12 1°; C10-C11-O13-C14 180°", "relative_energy_kcal_per_mol": 0.09}

### CC#C/C=C\c1cccc(C(=O)OC)c1

{"conformer": "1", "shape": "C4-C5-C6-C7 177°; C9-C10-C11-O12 -179°; C10-C11-O13-C14 180°", "relative_energy_kcal_per_mol": 0.00}
{"conformer": "2", "shape": "C4-C5-C6-C7 175°; C9-C10-C11-O12 0°; C10-C11-O13-C14 -179°", "relative_energy_kcal_per_mol": 0.45}
{"conformer": "3", "shape": "C4-C5-C6-C7 4°; C9-C10-C11-O12 -179°; C10-C11-O13-C14 180°", "relative_energy_kcal_per_mol": 0.72}
{"conformer": "4", "shape": "C4-C5-C6-C7 7°; C9-C10-C11-O12 1°; C10-C11-O13-C14 180°", "relative_energy_kcal_per_mol": 0.77}